# Electron affinities of radicals (computed, gas phase, 298.15 K, ±0.5 kcal/mol)

radical: anion | electron affinity (kcal/mol)
[O]C(=O)CSCF: O=C([O-])CSCF | 88.8
O=C(O)[CH]SCF: O=C(O)[CH-]SCF | 51.0
CC(C)[CH]C(=O)OCCl: CC(C)[CH-]C(=O)OCCl | 48.9
[CH2]C(=O)Nc1cc2nc3nnccc3nc2cn1: [CH2-]C(=O)Nc1cc2nc3nnccc3nc2cn1 | 56.7
CC(=O)[N]c1cc2nc3nnccc3nc2cn1: CC(=O)[N-]c1cc2nc3nnccc3nc2cn1 | 80.2
C=C[C]1CC(N)OC1=O: C=C[C-]1CC(N)OC1=O | 44.2
[CH2]S(=O)[SiH2]CCF: [CH2-]S(=O)[SiH2]CCF | 49.7
CC[C](Cl)C#N: CC[C-](Cl)C#N | 40.3
[NH]C(O)(CCCl)C(F)F: [NH-]C(O)(CCCl)C(F)F | 52.0
NC([O])(CCCl)C(F)F: NC([O-])(CCCl)C(F)F | 69.4
COCCCC[CH]C(=O)OC: COCCCC[CH-]C(=O)OC | 36.7
[NH]C(=O)c1nc(-c2ccccc2)co1: [NH-]C(=O)c1nc(-c2ccccc2)co1 | 76.5